## Enthalpies of isomers of C10H11N4O3PS (computed, isolated molecules, 298.15 K, ±1.2 kJ/mol)

| isomer | relative enthalpy (kJ/mol) |
| --- | --- |
| Cc1cc(/C(=N\c2nnns2)C(=O)O)c(P(C)C)o1 | 0 |
| Cc1cc(/C(=N/c2nnns2)C(=O)O)c(P(C)C)o1 | 2 |